**Computed bond strengths of CN(C)C(O)C=CC(F)(F)F (gas phase, 298.15 K, machine-learned potential, ±0.02 eV)**

| bond | radicals formed | bond dissociation enthalpy (eV) |
| --- | --- | --- |
| C-N | methyl radical, [CH3] + C[N]C(O)C=CC(F)(F)F | 3.479 |
| C-N | C[N]C + O[CH]C=CC(F)(F)F | 2.825 |
| C-O | CN(C)[CH]C=CC(F)(F)F + hydroxyl radical, [OH] | 3.317 |
| C-C | CN(C)[CH]O + [CH]=CC(F)(F)F | 4.256 |
| C-C | [CH]=CC(O)N(C)C + F[C](F)F | 4.784 |
| C-F | CN(C)C(O)C=C[C](F)F + fluorine atom, [F] | 5.050 |
| C-H | [CH2]N(C)C(O)C=CC(F)(F)F + hydrogen atom, [H] | 3.996 |
| C-H | CN(C)[C](O)C=CC(F)(F)F + hydrogen atom, [H] | 3.353 |
| O-H | CN(C)C([O])C=CC(F)(F)F + hydrogen atom, [H] | 4.662 |
| C-H | CN(C)C(O)[C]=CC(F)(F)F + hydrogen atom, [H] | 4.854 |
| C-H | CN(C)C(O)C=[C]C(F)(F)F + hydrogen atom, [H] | 4.960 |